**Conformers (computed, isolated molecules, atoms numbered as in the SMILES, hydrogens last, from a machine-learned potential, ±0.1 kcal/mol)**

**FC(F)[C@H]1CNC[C@@H]2CNCC[C@H]21**

| conformer | shape | relative energy (kcal/mol) |
| --- | --- | --- |
| 1 | F1-C2-C4-C5 -64° | 0.00 |
| 2 | F1-C2-C4-C5 46° | 0.93 |
| 3 | F1-C2-C4-C5 61° | 3.07 |
| 4 | F1-C2-C4-C5 178° | 3.82 |
| 5 | F1-C2-C4-C5 55° | 5.06 |

**FC(F)[C@H]1CNC[C@@H]2CNCC[C@@H]21**

| conformer | shape | relative energy (kcal/mol) |
| --- | --- | --- |
| 1 | F1-C2-C4-C5 177°; C2 on C4 axial; C9 on C8 equatorial; C12 on C13 axial; C7 on C8 axial; C4 on C13 equatorial | 0.00 |
| 2 | F1-C2-C4-C5 171° | 2.96 |
| 3 | F1-C2-C4-C5 169° | 5.31 |

**FC(F)[C@H]1CNCC[C@@H]1OC(F)(F)F**

| conformer | shape | relative energy (kcal/mol) |
| --- | --- | --- |
| 1 | F1-C2-C4-C5 -58°; C8-C9-O10-C11 103°; C9-O10-C11-F12 -176°; C2 on C4 equatorial; O10 on C9 equatorial | 0.00 |
| 2 | F1-C2-C4-C5 -57°; C8-C9-O10-C11 103°; C9-O10-C11-F12 -176°; C2 on C4 equatorial; O10 on C9 equatorial | 0.69 |
| 3 | F1-C2-C4-C5 171°; C8-C9-O10-C11 104°; C9-O10-C11-F12 -59°; C2 on C4 equatorial; O10 on C9 equatorial | 2.63 |
| 4 | F1-C2-C4-C5 -60°; C8-C9-O10-C11 -41°; C9-O10-C11-F12 -167°; C2 on C4 equatorial; O10 on C9 equatorial | 2.79 |

**FC(F)[C@H]1CNCS1**

| conformer | shape | relative energy (kcal/mol) |
| --- | --- | --- |
| 1 | F1-C2-C4-C5 -46° | 0.00 |
| 2 | F1-C2-C4-C5 63° | 1.04 |
| 3 | F1-C2-C4-C5 176° | 1.05 |
| 4 | F1-C2-C4-C5 63° | 1.54 |
| 5 | F1-C2-C4-C5 179° | 2.81 |

**FC(F)[C@H]1COCC[C@H]2CCCC[C@@H]21**

| conformer | shape | relative energy (kcal/mol) |
| --- | --- | --- |
| 1 | F1-C2-C4-C5 61°; C8 on C9 equatorial; C4 on C14 equatorial | 0.00 |
| 2 | F1-C2-C4-C5 -81°; C8 on C9 equatorial; C4 on C14 equatorial | 1.52 |
| 3 | F1-C2-C4-C5 176°; C8 on C9 equatorial; C4 on C14 equatorial | 1.80 |
| 4 | F1-C2-C4-C5 170°; C8 on C9 equatorial; C4 on C14 equatorial | 3.35 |
| 5 | F1-C2-C4-C5 -177° | 3.90 |

**FC(F)[C@H]1COCC[C@@H]2CCCC[C@H]21**

| conformer | shape | relative energy (kcal/mol) |
| --- | --- | --- |
| 1 | F1-C2-C4-C5 59°; C8 on C9 equatorial; C4 on C14 equatorial | 0.00 |
| 2 | F1-C2-C4-C5 179°; C8 on C9 equatorial; C4 on C14 equatorial | 1.64 |
| 3 | F1-C2-C4-C5 70°; C8 on C9 equatorial; C4 on C14 equatorial | 2.31 |
| 4 | F1-C2-C4-C5 -61° | 3.80 |
| 5 | F1-C2-C4-C5 51° | 4.43 |